**Cube of single atoms of S and Zn, Zn17S2, computed**

Start (Å):
Zn 0.00 0.05 -0.07
Zn 2.12 -0.09 0.02
Zn 4.33 0.02 -0.03
Zn 4.52 1.96 -0.05
Zn 4.64 4.13 -0.05
Zn 3.04 4.72 0.05
Zn 0.71 4.55 0.05
Zn -0.02 3.17 -0.09
Zn 0.02 -0.01 3.33
Zn 3.19 -0.01 4.61
Zn 4.66 0.74 4.60
Zn 4.56 2.82 4.61
Zn 4.12 4.55 4.46
Zn 1.91 4.60 4.65
Zn -0.00 4.32 4.67
Zn -0.03 2.18 4.59
S 4.56 -0.05 2.34
Zn 4.74 4.57 2.25
S -0.01 4.52 2.40

Relaxed: Zn17S2
Energy released: 727 kcal/mol, ±2%

Relaxed positions (Å):
Zn (-0.54, 1.44, 3.39); Zn (1.58, 1.09, 1.94); Zn (3.92, 0.81, 0.93); Zn (2.33, 2.75, 0.31); Zn (4.82, 3.21, 0.29); Zn (3.11, 5.24, 0.56); Zn (0.73, 5.48, 0.78); Zn (-0.14, 2.67, 0.99); Zn (1.62, 0.55, 4.74); Zn (3.41, -0.43, 3.48); Zn (6.50, 0.10, 2.67); Zn (6.07, 2.42, 2.38); Zn (3.41, 2.27, 3.73); Zn (2.02, 4.26, 2.77); Zn (-0.69, 4.09, 3.23); Zn (0.99, 2.96, 4.70); S (4.77, -1.20, 1.81); Zn (4.52, 4.37, 2.51); S (-1.38, 4.67, 1.10)

Heated to 2200 K, 1.5 ps at each temperature: Zn8S2, Zn2 and 7 Zn


**Heart of single atoms of H, O and S, H6S7O7**

Start (Å):
S -0.02 1.23 0.07
O 0.51 2.26 -0.05
H 1.63 2.98 0.13
S 2.76 2.83 0.05
O 3.61 2.13 0.09
H 3.92 0.85 0.00
S 3.64 -0.21 0.05
O 2.84 -1.19 0.06
H 1.94 -2.05 0.04
S 1.01 -2.72 0.13
O 0.11 -3.73 -0.04
H -0.98 -2.91 -0.12
S -1.87 -2.09 -0.02
O -2.85 -1.11 -0.04
H -3.65 -0.21 0.00
S -3.91 0.91 0.06
O -3.63 2.08 0.04
H -2.81 2.75 -0.02
S -1.47 2.96 0.03
O -0.55 2.33 0.03

Relaxed: S2O2, H2SO and 4 HSO
Energy released: 89.6 eV, ±2%

Heated to 2200 K, 1.5 ps at each temperature: H2S2O2, H2SO, HS2O, SO2 and HSO


**Wheel of single atoms of Al and O, Al22O5**

Start (Å):
Al 5.92 -0.10 -0.04
Al 5.58 1.86 0.07
Al 4.41 3.62 0.08
Al 2.92 5.18 -0.06
Al 0.94 5.70 -0.01
Al -0.96 5.60 -0.01
Al -2.90 5.09 0.03
Al -4.51 3.75 0.01
Al -5.41 1.99 0.04
Al -5.95 -0.06 0.14
Al -5.25 -2.05 -0.10
Al -4.50 -3.60 -0.02
Al -3.00 -5.18 0.13
Al -1.08 -5.62 -0.01
Al 0.94 -5.50 -0.00
Al 2.92 -5.18 -0.11
Al 4.35 -3.55 -0.13
Al 5.34 -1.83 0.04
O -4.00 -0.00 -0.05
O -1.99 0.09 0.07
O 0.13 -0.01 0.02
O 1.94 0.09 0.06
O 3.95 0.07 0.03
Al 0.02 -3.84 0.03
Al -0.12 -2.05 -0.03
Al -0.13 1.92 0.13
Al -0.03 3.87 0.02

Relaxed: Al22O5
Energy released: 1665 kcal/mol, ±2%